Bonds broken and formed, computed (gas phase, 298.15 K, bond dissociation enthalpies in kcal/mol, ±0.7 kcal/mol)

Cc1ccc(C(=O)Cc2ccc(F)cc2)cc1 + Cl → Fc1ccc(Cl)cc1 + CC(=O)c1ccc(C)cc1; broken C-C in Cc1ccc(C(=O)Cc2ccc(F)cc2)cc1 97.8, Cl-H in Cl 103.0; formed C-Cl in Fc1ccc(Cl)cc1 97.0, C-H in CC(=O)c1ccc(C)cc1 96.7; ΔH 200.8 - 193.7 = 7.1 kcal/mol